Electron affinities of radicals, computed (gas phase, 298.15 K, machine-learned potential, ±0.5 kcal/mol)

radical: anion | electron affinity (kcal/mol)
O=C(O)[C]1COCO1: O=C(O)[C-]1COCO1 | 36.2
CC(=O)O[C]1CC(N(C)C)OC1=O: CC(=O)O[C-]1CC(N(C)C)OC1=O | 44.6
[CH2]C(=O)OC1CC(N(C)C)OC1=O: [CH2-]C(=O)OC1CC(N(C)C)OC1=O | 50.3
COC1=Nc2ccc(SC)cc2[N]1: COc1nc2ccc(SC)cc2[n-]1 | 68.0
O=C1C=C(CCl)C=C[N]1: O=c1cc(CCl)cc[n-]1 | 68.2
[C]#CCOCc1ccccc1: [C-]#CCOCc1ccccc1 | 75.6
[O]C(=O)C1COCO1: O=C([O-])C1COCO1 | 87.7